Electron affinities of radicals (calculated, isolated molecules, 298.15 K, from a machine-learned potential, ±3 kJ/mol)

radical	anion	electron affinity (kJ/mol)
OCCC1(Cc2cccc3c2NC[N]C3)CCC2CCC2O1	OCCC1(Cc2cccc3c2NC[N-]C3)CCC2CCC2O1	123
OCCC1(Cc2cccc3c2[N]CNC3)CCC2CCC2O1	OCCC1(Cc2cccc3c2[N-]CNC3)CCC2CCC2O1	189
OCCC1(F)CCCC1[S]	OCCC1(F)CCCC1[S-]	272
OCCC(F)(F)[N]c1ncns1	OCCC(F)(F)[N-]c1ncns1	347